Calculated enthalpies of isomers (gas phase, 298.15 K)

C11H8N2O4S (±0.03 eV):

isomer	enthalpy above the lowest of these (eV)
O=C(O)c1cccc(C(=O)Cc2nnc(O)s2)c1	0.000
O=C(O)N(c1ccc([N+](=O)[O-])cc1)c1cccs1	2.330

C8H15NO (±0.009 eV):

isomer	enthalpy above the lowest of these (eV)
C=C(C)CN(C)/C=C/OC	0.000
C=C(C)CN(C)/C=C\OC	0.035

C10H8N6S (±0.03 eV):

isomer	enthalpy above the lowest of these (eV)
Cn1cncc1/N=C/c1cc2snnc2cn1	0.000
C[C@H](c1nnsn1)c1cccc2nncnc12	0.320
C[C@H](c1cnc2cnnnc2c1)c1nncs1	1.150